Calculated geometry (gas phase, Å, at the energy minimum)

31
C11H16O2SSi
O -0.735 1.044 -3.228
H -0.186 0.297 -2.940
C -0.958 1.831 -2.084
H 0.392 -0.792 3.129
H -0.745 -0.442 1.820
H 0.542 3.302 -1.358
H 3.521 -1.037 2.335
H -3.851 -1.328 -0.013
H 2.080 1.836 -0.320
C 1.085 -0.066 -0.735
S -2.412 1.946 0.335
H -3.944 0.646 1.719
O 0.644 -0.732 -1.672
C -3.315 -0.397 -0.115
H 0.416 0.781 2.326
H -1.438 2.740 -2.447
H 0.262 -2.984 0.330
C 0.337 2.239 -1.402
C 1.287 -2.767 0.629
H 3.374 0.550 1.587
C 0.278 -0.289 2.167
H -2.280 -0.733 -2.053
H 1.510 -3.336 1.532
C -2.469 -0.081 -1.216
C 3.253 -0.520 1.412
C 1.224 1.409 -0.831
H 1.945 -3.116 -0.167
C -3.380 0.610 0.802
Si 1.502 -0.947 0.924
C -1.904 1.157 -1.111
H 3.965 -0.823 0.644
SMILES: C[Si](C)(C)C(=O)/C=C\[C@@H](O)c1cccs1